## Weakest bonds of unstable molecules, computed (gas phase, 298.15 K, ±2 kJ/mol)

molecule: weakest bond, bond dissociation enthalpy (kJ/mol)
- CSCCCO[N+](=O)[O-]: N-O, 171